# Reaction energies, computed (isolated molecules, 298.15 K, ±0.4 to 0.7 kcal/mol)

reaction,type,reaction enthalpy (kcal/mol)
C=NCN + [H][H] ⇌ CNCN,hydrogenation of the C=N bond,-23.5
C=NCN + ClCl ⇌ C=NC(N)Cl + Cl,chlorination of a saturated carbon,-33.3
CCc1ncc(O)cn1 + ClCl ⇌ CC(Cl)c1ncc(O)cn1 + Cl,chlorination of a saturated carbon,-29.1
CCc1ncc(O)cn1 + ClCl ⇌ CCc1ncc(O)c(Cl)n1 + Cl,chlorination of the aromatic ring,-33.0
CCc1ncc(O)cn1 + C ⇌ CC + Cc1ncc(O)cn1,exchange of groups with methane,2.6
CCc1ncc(O)cn1 + O[N+](=O)[O-] ⇌ CCc1ncc(O)c([N+](=O)[O-])n1 + O,nitration of the aromatic ring with nitric acid,-31.3
O=C(OCCO)C(O)F + C ⇌ CCOC(=O)C(O)F + CO,exchange of groups with methane,5.1
O=C(OCCO)C(O)F ⇌ O=CCOC(=O)C(O)F + [H][H],loss of hydrogen from the alcohol,20.5
O=C(OCCO)C(O)F + C ⇌ CC(=O)OCCO + OCF,exchange of groups with methane,2.0
O=C(OCCO)C(O)F + O ⇌ O=C(O)C(O)F + OCCO,hydrolysis of the C(=O)-O bond,4.4
N#CCC1=CC1 + ClCl ⇌ N#CCC1=CC1Cl + Cl,chlorination of a saturated carbon,-33.1
N#CCC1=CC1 + O ⇌ N#CCC1CC1O,addition of water to the C=C bond,-34.1
N#CCC1=CC1 + Cl ⇌ N#CCC1CC1Cl,addition of hydrogen chloride to the C=C bond,-37.8
N#CCC1=CC1 + ClCl ⇌ N#CC(Cl)C1=CC1 + Cl,chlorination of a saturated carbon,-21.7
CCC(O)C#N ⇌ CC=CC#N + O,loss of water,4.6
CCC(O)C#N + C ⇌ CCC + N#CCO,exchange of groups with methane,7.3
CCC(O)C#N + ClCl ⇌ CC(Cl)C(O)C#N + Cl,chlorination of a saturated carbon,-30.3
CCC(O)C#N + ClCl ⇌ CCC(O)(Cl)C#N + Cl,chlorination of a saturated carbon,-29.7
Cc1ccc(CCO)o1 + O[N+](=O)[O-] ⇌ Cc1cc([N+](=O)[O-])c(CCO)o1 + O,nitration of the aromatic ring with nitric acid,-29.2
Cc1ccc(CCO)o1 ⇌ C=Cc1ccc(C)o1 + O,loss of water,6.4
Cc1ccc(CCO)o1 + ClCl ⇌ OCCc1ccc(CCl)o1 + Cl,chlorination of a saturated carbon,-25.9
Cc1ccc(CCO)o1 + C ⇌ CCO + Cc1ccc(C)o1,exchange of groups with methane,3.5
Oc1cccc(F)c1 + ClCl ⇌ Oc1cccc(F)c1Cl + Cl,chlorination of the aromatic ring,-28.1
Oc1cccc(F)c1 + O[N+](=O)[O-] ⇌ O=[N+]([O-])c1c(O)cccc1F + O,nitration of the aromatic ring with nitric acid,-25.9
Oc1cccc(F)c1 + ClCl ⇌ Oc1cc(F)ccc1Cl + Cl,chlorination of the aromatic ring,-30.1
Oc1cccc(F)c1 + O[N+](=O)[O-] ⇌ O=[N+]([O-])c1ccc(O)cc1F + O,nitration of the aromatic ring with nitric acid,-23.9
C#CCCC(N)O + [H][H] ⇌ C=CCCC(N)O,hydrogenation of the C#C bond to C=C,-39.7
C#CCCC(N)O ⇌ C#CCCC(N)=O + [H][H],loss of hydrogen from the alcohol,1.5
C#CCCC(N)O + ClCl ⇌ C#CC(Cl)CC(N)O + Cl,chlorination of a saturated carbon,-26.8
C#CCCC(N)O + C ⇌ C#CCCC + NCO,exchange of groups with methane,7.5
CSC(O)C(=O)OCF + C ⇌ CC(=O)OCF + CSCO,exchange of groups with methane,2.3
CSC(O)C(=O)OCF + ClCl ⇌ CSC(O)(Cl)C(=O)OCF + Cl,chlorination of a saturated carbon,-27.2
CSC(O)C(=O)OCF ⇌ CSC(=O)C(=O)OCF + [H][H],loss of hydrogen from the alcohol,14.2
CSC(O)C(=O)OCF + C ⇌ CSC(C)O + O=COCF,exchange of groups with methane,6.3
CN(C)C=C=CS + Br ⇌ CN(C)C(Br)C=CS,addition of hydrogen bromide to the C=C bond,-31.3
CN(C)C=C=CS + O ⇌ CN(C)C(O)C=CS,addition of water to the C=C bond,-22.0
CN(C)C=C=CS + Br ⇌ CN(C)C=CC(S)Br,addition of hydrogen bromide to the C=C bond,-28.6
CN(C)C=C=CS + O ⇌ CN(C)CC(O)=CS,addition of water to the C=C bond,-27.2
C=C(C)C(O)C=CC=O + OO ⇌ C=C(C)C(O)C=CC(=O)O + O,oxidation of the C(=O)-H group with hydrogen peroxide,-87.1
C=C(C)C(O)C=CC=O + BrBr ⇌ CC(Br)(CBr)C(O)C=CC=O,addition of bromine to the C=C bond,-29.2
C=C(C)C(O)C=CC=O ⇌ C=C(C)C(=O)C=CC=O + [H][H],loss of hydrogen from the alcohol,14.1
C=C(C)C(O)C=CC=O + Cl ⇌ C=C(C)C(O)C(Cl)CC=O,addition of hydrogen chloride to the C=C bond,-13.0
C#CCCC=N + ClCl ⇌ C#CCC(Cl)C=N + Cl,chlorination of a saturated carbon,-28.7
C#CCCC=N + [H][H] ⇌ C#CCCCN,hydrogenation of the C=N bond,-23.0
C#CCCC=N + [H][H] ⇌ C=CCCC=N,hydrogenation of the C#C bond to C=C,-40.5
C#CCCC=N + C ⇌ C#CCC + CC=N,exchange of groups with methane,2.5